Computed positions (Å), a relaxed molecule. Atoms in the order of the SMILES, hydrogens last

20
C7H10O3
O -0.973 0.818 -2.879
C -1.642 0.619 -1.894
C -1.219 -0.193 -0.696
C -1.011 0.779 0.486
C 0.472 1.123 0.390
C 1.123 -0.236 0.066
C 1.272 -1.014 1.347
O 0.500 -1.835 1.771
O 2.382 -0.651 2.025
C 0.129 -0.905 -0.896
H -2.641 1.084 -1.803
H -2.033 -0.886 -0.476
H -1.657 1.656 0.435
H -1.222 0.263 1.421
H 0.648 1.797 -0.449
H 0.874 1.586 1.289
H 2.113 -0.106 -0.366
H 2.378 -1.163 2.843
H 0.460 -0.768 -1.923
H 0.047 -1.970 -0.693

Bonds of each atom but hydrogen, with their lengths:
O1: C2 1.207
C2: O1 1.207, C3 1.508, H11 1.106
C3: C2 1.508, C4 1.544, C10 1.538, H12 1.091
C4: C3 1.544, C5 1.525, H13 1.090, H14 1.089
C5: C4 1.525, C6 1.541, H15 1.090, H16 1.088
C6: C5 1.541, C7 1.506, C10 1.537, H17 1.088
C7: C6 1.506, O8 1.204, O9 1.350
O8: C7 1.204
O9: C7 1.350, H18 0.965
C10: C3 1.538, C6 1.537, H19 1.088, H20 1.087

Double bonds: O1=C2, C7=O8

SMILES: O=C[C@@H]1CC[C@@H](C(=O)O)C1